**Calculated bonds broken and formed (gas phase, 298.15 K, bond dissociation enthalpies in kJ/mol, machine-learned potential, ±2 kJ/mol)**

NNC1CCCCS1 + ClCl → Cl + NNC1CCCC(Cl)S1
Broken: H-C in NNC1CCCCS1 388.6, Cl-Cl in ClCl 242.0
Formed: H-Cl in Cl 431.1, C-Cl in NNC1CCCC(Cl)S1 330.5
ΔH = 630.6 - 761.6 = -131.0 kJ/mol